Computed geometry and vibrations (isolated molecules, Å, at the energy minimum):

**CC(=O)NC/C=C\C(=O)CN, C7H12N2O2**

23
C7H12N2O2
C -0.0185 0.7115 1.5071
H 0.3769 -3.6417 -0.9368
C -1.8493 -0.0598 -0.0635
N 2.6561 3.0204 0.0133
H 2.0504 3.5725 -0.5800
H 1.3856 3.0610 1.6664
N -1.1756 -0.9966 -0.9392
H -1.8726 0.9023 -0.5695
O 0.6044 1.2679 -0.7219
C -1.2739 -2.3306 -0.7010
H -2.8656 -0.4153 0.0812
H -0.3926 -0.6360 -1.4568
H 0.3655 0.7565 2.5191
C -1.1754 0.0730 1.2782
C -0.4058 -3.2142 -1.5611
H -1.0123 -4.0317 -1.9407
C 1.8642 2.3335 1.0058
C 0.7800 1.4084 0.4765
H -1.6717 -0.3989 2.1165
H 0.0501 -2.6801 -2.3914
H 3.0867 2.3431 -0.6029
H 2.5157 1.7383 1.6511
O -2.0226 -2.7837 0.1497

Vibrational wavenumbers, cm⁻¹: 24, 50, 56, 68, 81, 106, 150, 175, 223, 282, 316, 348, 396, 443, 501, 544, 586, 615, 662, 715, 778, 855, 892, 920, 939, 958, 1008, 1011, 1059, 1073, 1090, 1134, 1172, 1176, 1242, 1282, 1313, 1375, 1394, 1395, 1407, 1444, 1462, 1474, 1481, 1493, 1541, 1666, 1679, 1739, 1743, 3032, 3058, 3071, 3087, 3139, 3144, 3155, 3162, 3185, 3508, 3584, 3634
Zero-point energy: 504 kJ/mol
Entropy at 298.15 K (vibrations below 60 cm^-1 counted as 60): 476.4 J/(mol K)
Rotational constants (GHz): 2.299, 0.514, 0.464

**CC(=O)OCC(=O)/C=C/CBr, C7H9BrO3**

20
C7H9BrO3
C 3.1747 -1.8337 1.2139
H 3.8409 -2.0796 0.3934
O -1.9748 0.2725 -0.5540
O -0.3081 1.4923 1.1211
O -0.7538 1.5253 -1.9640
H -0.2128 -0.6457 -1.1262
C 1.3587 -0.1507 1.1756
C -0.7843 -0.4149 -0.2276
C 1.8691 -1.3098 0.7466
C -1.7995 1.3042 -1.4145
H 1.8878 0.4604 1.8967
H 1.3374 -1.9224 0.0286
C -3.0638 2.0873 -1.5697
H -3.8862 1.4234 -1.8247
H -2.9296 2.8398 -2.3378
H -1.0885 -1.3397 0.2589
H -3.2987 2.5616 -0.6190
H 3.6631 -1.1623 1.9113
C 0.0683 0.4108 0.7267
Br 2.8999 -3.5188 2.1646

Vibrational wavenumbers, cm⁻¹: 28, 37, 56, 63, 87, 105, 143, 171, 276, 296, 308, 331, 445, 500, 533, 594, 615, 639, 719, 819, 840, 870, 904, 1002, 1008, 1044, 1072, 1092, 1122, 1156, 1231, 1239, 1281, 1309, 1310, 1335, 1405, 1415, 1469, 1481, 1486, 1488, 1692, 1756, 1813, 3069, 3070, 3105, 3130, 3145, 3168, 3176, 3184, 3184
Zero-point energy: 400 kJ/mol
Entropy at 298.15 K (vibrations below 60 cm^-1 counted as 60): 481.1 J/(mol K)
Rotational constants (GHz): 2.725, 0.217, 0.213

**CC(=O)OCC(=O)/C=C/CC(C)C, C10H16O3**

29
C10H16O3
H -0.6163 -4.7061 -1.1276
H -0.4182 -2.2232 -1.7435
H 0.3680 -3.6951 1.6201
C -1.0726 -3.0255 0.1500
H 0.5038 -1.9799 1.2273
H 1.4780 6.0014 0.7307
C 1.0323 2.5175 -0.9821
H -1.7594 -0.2490 0.2242
C 1.2575 5.2162 1.4484
H 0.6197 -0.0174 -1.6710
H 0.2025 5.2840 1.7088
C 1.5004 3.8691 0.8466
H -2.1560 -2.1257 -1.4708
C -0.0663 1.6478 -0.3955
C -1.3568 -4.4258 -0.3761
H -2.3430 -4.4861 -0.8365
H 1.0784 -3.1945 0.0855
O 2.0378 2.9392 1.3862
H -1.3110 -5.1610 0.4267
O -0.8287 2.0759 0.4420
H -1.8322 -2.7733 0.8963
H 1.9946 2.0272 -0.8293
H 0.8602 2.6422 -2.0504
C -1.0509 -0.5971 -0.5219
H 1.8601 5.3277 2.3423
C 0.2969 -2.9660 0.8136
C -1.1804 -2.0056 -0.9906
C -0.1221 0.2703 -0.9341
O 1.0238 3.8130 -0.4194

Vibrational wavenumbers, cm⁻¹: 21, 29, 50, 64, 81, 84, 106, 124, 172, 225, 251, 262, 270, 303, 325, 365, 407, 418, 452, 492, 550, 596, 653, 749, 788, 852, 863, 891, 930, 938, 964, 979, 1000, 1013, 1036, 1048, 1070, 1095, 1142, 1150, 1181, 1202, 1250, 1273, 1292, 1302, 1328, 1343, 1372, 1384, 1404, 1408, 1413, 1424, 1462, 1480, 1482, 1488, 1494, 1500, 1511, 1516, 1692, 1770, 1812, 3016, 3020, 3027, 3030, 3061, 3066, 3068, 3099, 3104, 3113, 3119, 3120, 3146, 3146, 3157, 3184
Zero-point energy: 646 kJ/mol
Entropy at 298.15 K (vibrations below 60 cm^-1 counted as 60): 525.3 J/(mol K)
Rotational constants (GHz): 2.204, 0.264, 0.253

**CC(=O)OCC(=O)/C=C\CC(C)C, C10H16O3**

29
C10H16O3
O -0.1487 1.1101 0.1164
C -2.8561 2.2694 -0.2234
C 2.0289 -0.8219 -0.1046
H 3.0657 -1.1534 -0.2050
H 1.4936 -2.1129 3.0603
O -1.9032 2.7642 -1.0475
H -0.7238 2.3395 -2.6225
C 0.3295 -0.1389 -1.8603
C 1.3657 -0.8837 -1.4432
H 1.9166 -0.4592 2.6081
H 0.8785 -3.3506 -0.4186
H -2.5526 3.4447 1.4981
C 1.3730 -3.1790 0.5375
H -3.4567 4.2664 0.2313
H 3.0358 -1.7840 2.2698
H 1.7484 -1.6162 -2.1455
O -3.2493 1.1349 -0.2827
H 0.2923 -1.3846 0.9955
H -2.0251 1.1603 -2.3545
C -3.3222 3.3151 0.7387
H 2.0279 0.2025 0.2627
H -0.0544 -0.2907 -2.8622
C 1.3333 -1.7100 0.9391
C 1.9811 -1.5024 2.3001
C -0.3304 0.9167 -1.0669
H -4.2447 2.9923 1.2073
C -1.2841 1.7932 -1.8651
H 2.4058 -3.5246 0.4527
H 0.8753 -3.7971 1.2844

Vibrational wavenumbers, cm⁻¹: 19, 37, 46, 63, 74, 86, 108, 166, 192, 234, 246, 294, 303, 332, 338, 359, 408, 421, 460, 512, 583, 599, 669, 732, 759, 846, 862, 884, 911, 932, 970, 979, 1005, 1013, 1023, 1042, 1070, 1086, 1147, 1154, 1159, 1201, 1247, 1274, 1288, 1304, 1314, 1369, 1376, 1393, 1406, 1411, 1421, 1454, 1463, 1482, 1487, 1488, 1496, 1501, 1510, 1517, 1670, 1760, 1812, 3024, 3026, 3032, 3053, 3063, 3067, 3095, 3102, 3109, 3110, 3114, 3121, 3144, 3146, 3168, 3183
Zero-point energy: 648 kJ/mol
Entropy at 298.15 K (vibrations below 60 cm^-1 counted as 60): 518.9 J/(mol K)
Rotational constants (GHz): 1.449, 0.364, 0.328

**CC(=O)OCC(=O)/C=C/CC(F)(F)F, C8H9F3O3**

23
C8H9F3O3
F -4.2061 0.6598 -0.1547
H 0.8302 -1.1744 0.4897
C -0.6282 1.2122 0.0623
C 0.7481 -0.8758 -0.5549
H -2.5370 1.0051 2.6156
C -3.9452 0.5033 1.1459
H 4.2404 -0.4509 -2.3464
H -2.7029 2.2011 1.3238
H -0.0892 -1.3944 -1.0178
O 1.2807 1.3287 -1.2879
H -1.3442 -0.5505 0.9620
H -0.7481 2.2793 -0.0793
C -1.4762 0.5157 0.8237
C 3.0668 -0.9412 -0.6665
C 0.5325 0.6286 -0.6432
C -2.6337 1.1366 1.5374
C 4.2296 -1.2105 -1.5666
O 3.1199 -0.5011 0.4507
F -3.9487 -0.8131 1.3956
H 4.1236 -2.1808 -2.0443
H 5.1486 -1.1603 -0.9943
F -4.9607 1.0413 1.8264
O 1.9000 -1.2586 -1.2772

Vibrational wavenumbers, cm⁻¹: 22, 30, 49, 58, 70, 88, 101, 139, 162, 238, 274, 303, 323, 370, 374, 453, 504, 530, 543, 576, 599, 626, 658, 719, 805, 839, 859, 879, 941, 1008, 1011, 1044, 1071, 1086, 1122, 1143, 1191, 1232, 1276, 1281, 1293, 1312, 1328, 1339, 1403, 1406, 1416, 1469, 1475, 1482, 1488, 1703, 1759, 1813, 3068, 3070, 3070, 3130, 3133, 3146, 3174, 3180, 3184
Zero-point energy: 439 kJ/mol
Entropy at 298.15 K (vibrations below 60 cm^-1 counted as 60): 516.1 J/(mol K)
Rotational constants (GHz): 2.021, 0.221, 0.217

**CC(=O)OCC(=O)/C=C\CC(F)(F)F, C8H9F3O3**

23
C8H9F3O3
H -0.3584 -3.4682 -3.4102
C -2.0222 1.9715 2.8702
O 0.0469 -0.8176 0.3510
C -0.0724 1.9052 1.3376
H 1.5052 2.1164 -0.0184
O -0.2473 -0.9804 -2.7488
H 2.7483 -0.0732 -0.8816
H 1.5282 0.4821 -2.0468
C 1.7283 -0.2185 -1.2351
H 0.0192 2.9432 1.6324
H 0.1840 -3.8048 -1.7519
C 0.7732 1.4423 0.4083
C 0.7601 0.0546 -0.0973
H -0.7190 0.3279 2.6413
F -2.9774 1.2552 3.4671
F -1.3219 2.5861 3.8354
O 1.6435 -1.5552 -1.6793
F -2.6271 2.9327 2.1588
C 0.5294 -1.8289 -2.4015
H -1.7761 0.5970 1.2814
C 0.4254 -3.2938 -2.6822
H 1.3767 -3.6789 -3.0398
C -1.1467 1.1053 2.0093

Vibrational wavenumbers, cm⁻¹: 10, 35, 45, 56, 85, 103, 113, 114, 175, 234, 298, 323, 333, 361, 402, 419, 513, 533, 561, 563, 598, 645, 686, 703, 760, 858, 863, 918, 925, 1003, 1006, 1040, 1059, 1071, 1087, 1129, 1157, 1192, 1259, 1273, 1289, 1300, 1304, 1392, 1399, 1412, 1444, 1461, 1467, 1481, 1488, 1680, 1763, 1814, 3061, 3068, 3082, 3119, 3128, 3146, 3166, 3184, 3185
Zero-point energy: 439 kJ/mol
Entropy at 298.15 K (vibrations below 60 cm^-1 counted as 60): 512.3 J/(mol K)
Rotational constants (GHz): 1.671, 0.244, 0.232